Heats of reaction, calculated (isolated molecules, 298.15 K, ±3 kJ/mol)

reaction	ΔH (kJ/mol)	ΔG (kJ/mol)
OC1CC1c1ccc(F)cc1 ⇌ O=C1CC1c1ccc(F)cc1 + hydrogen ([H][H])	124.8	86.8
O=C1CC1c1ccc(Cl)cc1 + hydrogen chloride (Cl) ⇌ O=C1CC1c1ccccc1 + chlorine (ClCl)	122.3	120.4
COC1(O)CC1c1ccco1 ⇌ O=C1CC1c1ccco1 + methanol (CO)	94.4	38.7